**Calculated reaction thermochemistry (gas phase, 298.15 K, ±0.5 to 1.2 kcal/mol)**

reaction: type | ΔH (kcal/mol) | ΔG (kcal/mol)
CCN1CCN(O)CC1 + chlorine, ClCl → ON1CCN(CCCl)CC1 + hydrogen chloride, Cl: chlorination of a saturated carbon | -27.9 | -27.7
CCN1CCN(O)CC1 + chlorine, ClCl → CCN1CCN(O)CC1Cl + hydrogen chloride, Cl: chlorination of a saturated carbon | -34.7 | -33.9
CCN1CCN(O)CC1 + methane, C → ethane, CC + CN1CCN(O)CC1: exchange of groups with methane | 3.5 | 2.8
CC(C)C1C=CC=C1 + ethylene, C=C → CC(C)C1C2C=CC1CC2: Diels-Alder reaction with ethylene | -25.8 | -11.8
CC(C)C1C=CC=C1 + hydrogen, [H][H] → CC(C)C1C=CCC1: hydrogenation of the C=C bond | -24.9 | -16.0
CC(C)C1C=CC=C1 + chlorine, ClCl → CC(C)C1(Cl)C=CC=C1 + hydrogen chloride, Cl: chlorination of a saturated carbon | -28.7 | -27.9
CC(C)C1C=CC=C1 + bromine, BrBr → CC(C)C1C=CC(Br)C1Br: addition of bromine to the C=C bond | -26.1 | -14.3
Oc1nc(Br)c[nH]1 + nitric acid, O[N+](=O)[O-] → O=[N+]([O-])c1[nH]c(O)nc1Br + water, O: nitration of the aromatic ring with nitric acid | -26.4 | -24.8
Oc1nc(Br)c[nH]1 + chlorine, ClCl → Oc1nc(Br)c(Cl)[nH]1 + hydrogen chloride, Cl: chlorination of the aromatic ring | -25.1 | -24.7
Oc1nc(Br)c[nH]1 + hydrogen chloride, Cl → Oc1nc(Cl)c[nH]1 + hydrogen bromide, Br: exchange of bromine for chlorine | 0.9 | 0.9
CN(CCc1ccccc1)C(=O)CC=O + chlorine, ClCl → CN(CCc1cccc(Cl)c1)C(=O)CC=O + hydrogen chloride, Cl: chlorination of the aromatic ring | -29.2 | -28.3
CN(CCc1ccccc1)C(=O)CC=O + chlorine, ClCl → CN(CCc1ccc(Cl)cc1)C(=O)CC=O + hydrogen chloride, Cl: chlorination of the aromatic ring | -28.9 | -28.0
CN(CCc1ccccc1)C(=O)CC=O + hydrogen cyanide, C#N → CN(CCc1ccccc1)C(=O)CC(O)C#N: addition of hydrogen cyanide to the carbonyl group | -15.4 | -3.9
CN(CCc1ccccc1)C(=O)CC=O + hydrogen, [H][H] → CN(CCc1ccccc1)C(=O)CCO: hydrogenation of the C=O bond | -21.2 | -11.6
CC(C)(C)C1NC1CN + methane, C → ethane, CC + CC(C)C1NC1CN: exchange of groups with methane | 4.9 | 3.3
CC(C)(C)C1NC1CN + methane, C → CC1NC1C(C)(C)C + methylamine, CN: exchange of groups with methane | 5.2 | 3.2
CC(C)(C)C1NC1CN + chlorine, ClCl → CC(C)(C)C1NC1(Cl)CN + hydrogen chloride, Cl: chlorination of a saturated carbon | -29.5 | -28.6
CC(C)(C)C1NC1CN + chlorine, ClCl → CC(C)(CCl)C1NC1CN + hydrogen chloride, Cl: chlorination of a saturated carbon | -28.5 | -27.7
c1cc2cnnnc2o1 + nitric acid, O[N+](=O)[O-] → O=[N+]([O-])c1cc2cnnnc2o1 + water, O: nitration of the aromatic ring with nitric acid | -20.0 | -18.9
c1cc2cnnnc2o1 + chlorine, ClCl → Clc1nnnc2occc12 + hydrogen chloride, Cl: chlorination of the aromatic ring | -29.4 | -29.0
c1cc2cnnnc2o1 + chlorine, ClCl → Clc1coc2nnncc12 + hydrogen chloride, Cl: chlorination of the aromatic ring | -24.5 | -24.1
c1cc2cnnnc2o1 + nitric acid, O[N+](=O)[O-] → O=[N+]([O-])c1nnnc2occc12 + water, O: nitration of the aromatic ring with nitric acid | -24.2 | -22.9
C#CCOC(=O)NCC#N + chlorine, ClCl → C#CCOC(=O)NC(Cl)C#N + hydrogen chloride, Cl: chlorination of a saturated carbon | -23.9 | -23.3
C#CCOC(=O)NCC#N + chlorine, ClCl → C#CC(Cl)OC(=O)NCC#N + hydrogen chloride, Cl: chlorination of a saturated carbon | -26.6 | -26.0
C#CCOC(=O)NCC#N + hydrogen, [H][H] → C=CCOC(=O)NCC#N: hydrogenation of the C#C bond to C=C | -43.4 | -34.5
C#CCOC(=O)NCC#N + water, O → C#CCOC(=O)NCC(N)=O: addition of water to the C≡N bond | -22.7 | -10.9
O=C(O)c1cc[nH]c(=O)c1 → 2-pyridone, O=c1cccc[nH]1 + carbon dioxide, O=C=O: loss of carbon dioxide | -6.0 | -16.6
O=C(O)c1cc[nH]c(=O)c1 + nitric acid, O[N+](=O)[O-] → O=C(O)c1cc([N+](=O)[O-])[nH]c(=O)c1 + water, O: nitration of the aromatic ring with nitric acid | -26.2 | -24.8
O=C(O)c1cc[nH]c(=O)c1 + methanol, CO → COC(=O)c1cc[nH]c(=O)c1 + water, O: esterification with methanol | -5.3 | -4.1
O=C(O)c1cc[nH]c(=O)c1 + methane, C → Cc1cc[nH]c(=O)c1 + formic acid, O=CO: exchange of groups with methane | 6.5 | 4.3
CC(=O)CC(=O)OCC(C)C + methane, C → acetaldehyde, CC=O + CCC(=O)OCC(C)C: exchange of groups with methane | 7.1 | 4.9
CC(=O)CC(=O)OCC(C)C + methylamine, CN → CN=C(C)CC(=O)OCC(C)C + water, O: imine formation with methylamine | -1.4 | -0.1
CC(=O)CC(=O)OCC(C)C + water, O → CC(=O)CC(=O)O + CC(C)CO: hydrolysis of the C(=O)-O bond | 4.9 | 3.2
CC(=O)CC(=O)OCC(C)C + chlorine, ClCl → CC(=O)CC(=O)OC(Cl)C(C)C + hydrogen chloride, Cl: chlorination of a saturated carbon | -30.9 | -29.9
Brc1cnc(Cc2ccccc2)cn1 + nitric acid, O[N+](=O)[O-] → O=[N+]([O-])c1ccccc1Cc1cnc(Br)cn1 + water, O: nitration of the aromatic ring with nitric acid | -28.6 | -26.7
Brc1cnc(Cc2ccccc2)cn1 + chlorine, ClCl → Clc1cccc(Cc2cnc(Br)cn2)c1 + hydrogen chloride, Cl: chlorination of the aromatic ring | -29.4 | -28.6
Brc1cnc(Cc2ccccc2)cn1 + nitric acid, O[N+](=O)[O-] → O=[N+]([O-])c1nc(Cc2ccccc2)cnc1Br + water, O: nitration of the aromatic ring with nitric acid | -22.1 | -20.7
Cc1nnncc1NS(=O)(=O)C1COC(C#CN(C)C)C1 + nitric acid, O[N+](=O)[O-] → Cc1nnnc([N+](=O)[O-])c1NS(=O)(=O)C1COC(C#CN(C)C)C1 + water, O: nitration of the aromatic ring with nitric acid | -22.5 | -19.8
Cc1nnncc1NS(=O)(=O)C1COC(C#CN(C)C)C1 + chlorine, ClCl → Cc1nnncc1NS(=O)(=O)C1CC(C#CN(C)C)OC1Cl + hydrogen chloride, Cl: chlorination of a saturated carbon | -34.4 | -33.0
Cc1nnncc1NS(=O)(=O)C1COC(C#CN(C)C)C1 + methane, C → dimethylaminoacetylene, C#CN(C)C + Cc1nnncc1NS(=O)(=O)C1COC(C)C1: exchange of groups with methane | 3.4 | 0.6
Cc1nnncc1NS(=O)(=O)C1COC(C#CN(C)C)C1 + chlorine, ClCl → Cc1nnncc1NS(=O)(=O)C1COC(C#CN(C)C)C1Cl + hydrogen chloride, Cl: chlorination of a saturated carbon | -25.4 | -25.1
CSc1nc2ccc(Br)cc2[nH]1 + chlorine, ClCl → ClCSc1nc2ccc(Br)cc2[nH]1 + hydrogen chloride, Cl: chlorination of a saturated carbon | -25.0 | -23.9
CSc1nc2ccc(Br)cc2[nH]1 + hydrogen peroxide, OO → CS(=O)c1nc2ccc(Br)cc2[nH]1 + water, O: oxidation of the sulfur atom with hydrogen peroxide | -48.3 | -46.6
CSc1nc2ccc(Br)cc2[nH]1 + chlorine, ClCl → CSc1nc2cc(Cl)c(Br)cc2[nH]1 + hydrogen chloride, Cl: chlorination of the aromatic ring | -26.6 | -26.0
CSc1nc2ccc(Br)cc2[nH]1 + nitric acid, O[N+](=O)[O-] → CSc1nc2ccc(Br)c([N+](=O)[O-])c2[nH]1 + water, O: nitration of the aromatic ring with nitric acid | -25.6 | -23.8